Conformers, computed (gas phase, atoms numbered as in the SMILES, hydrogens last, ±0.004 eV)

**COC(=O)C(=O)C(C)(C)C**

conformer: shape | ΔE (eV)
1: C1-O2-C3-O4 1°; O2-C3-C5-O6 53°; C3-C5-C7-C8 45° | 0.000
2: C1-O2-C3-O4 -1°; O2-C3-C5-O6 -64°; C3-C5-C7-C8 77° | 0.002
3: C1-O2-C3-O4 179°; O2-C3-C5-O6 -60°; C3-C5-C7-C8 -41° | 0.224

**COC(=O)C(=O)C1CCC1**

1: C1-O2-C3-O4 0°; O2-C3-C5-O6 -5°; C3-C5-C7-C8 -74° | 0.000
2: C1-O2-C3-O4 -1°; O2-C3-C5-O6 -5°; C3-C5-C7-C8 -177° | 0.016

**COC(=O)C(=O)[C@H]1CO1**

1: C1-O2-C3-O4 0°; O2-C3-C5-O6 64°; C3-C5-C7-C8 -40° | 0.000
2: C1-O2-C3-O4 1°; O2-C3-C5-O6 -6°; C3-C5-C7-C8 140° | 0.048
3: C1-O2-C3-O4 174°; O2-C3-C5-O6 -36°; C3-C5-C7-C8 139° | 0.297

**COC(=O)C(=O)CCO**

1: C1-O2-C3-O4 0°; O2-C3-C5-O6 4°; C3-C5-C7-C8 -175°; C5-C7-C8-O9 -64°; C7-C8-O9-H17 69°; hydrogen bond O9-H···O6 2.22 Å | 0.000
2: C1-O2-C3-O4 -2°; O2-C3-C5-O6 -108°; C3-C5-C7-C8 -178°; C5-C7-C8-O9 -64°; C7-C8-O9-H17 68°; hydrogen bond O9-H···O6 2.23 Å | 0.095
3: C1-O2-C3-O4 0°; O2-C3-C5-O6 -1°; C3-C5-C7-C8 -180°; C5-C7-C8-O9 -180°; C7-C8-O9-H17 179° | 0.096
4: C1-O2-C3-O4 0°; O2-C3-C5-O6 20°; C3-C5-C7-C8 62°; C5-C7-C8-O9 50°; C7-C8-O9-H17 62° | 0.098
5: C1-O2-C3-O4 0°; O2-C3-C5-O6 5°; C3-C5-C7-C8 -179°; C5-C7-C8-O9 -175°; C7-C8-O9-H17 -68° | 0.119